Acidities, calculated (gas phase, 298.15 K, from a machine-learned potential, ±0.4 kcal/mol)

**Cc1n[nH]nc1Br**

ion formed,atom,deprotonation enthalpy (kcal/mol)
Cc1n[n-]nc1Br,N,337.4

**Cc1n[nH]nc1C#N**

ion formed,atom,deprotonation enthalpy (kcal/mol)
Cc1n[n-]nc1C#N,N,327.8